**Heats of reaction (computed, gas phase, 298.15 K, ±0.019 to 0.05 eV)**

reaction                                                                                   ΔH (eV)  Gibbs energy of reaction (eV)
CCc1ccc2ccc(CN)cc2n1 + O[N+](=O)[O-] ⇌ CCc1nc2cc(CN)ccc2cc1[N+](=O)[O-] + O                -1.168   -1.088
CCc1ccc2ccc(CN)cc2n1 + ClCl ⇌ CCc1cc(Cl)c2ccc(CN)cc2n1 + Cl                                -1.288   -1.264
CCc1ccc2ccc(CN)cc2n1 + ClCl ⇌ CCc1ccc2c(Cl)cc(CN)cc2n1 + Cl                                -1.285   -1.261
CCc1ccc2ccc(CN)cc2n1 + ClCl ⇌ CC(Cl)c1ccc2ccc(CN)cc2n1 + Cl                                -1.315   -1.273
CC(C)c1ccc2cc(S)oc2c1 + ClCl ⇌ CC(CCl)c1ccc2cc(S)oc2c1 + Cl                                -1.249   -1.222
CC(C)c1ccc2cc(S)oc2c1 + ClCl ⇌ CC(C)c1ccc2c(Cl)c(S)oc2c1 + Cl                              -1.158   -1.136
CC(C)c1ccc2cc(S)oc2c1 + O[N+](=O)[O-] ⇌ CC(C)c1ccc2c([N+](=O)[O-])c(S)oc2c1 + O            -1.301   -1.207
CC(C)c1ccc2cc(S)oc2c1 + ClCl ⇌ CC(C)(Cl)c1ccc2cc(S)oc2c1 + Cl                              -1.354   -1.295
CCOc1nccnn1 + ClCl ⇌ CCOc1ncc(Cl)nn1 + Cl                                                  -1.208   -1.184
CCOc1nccnn1 + ClCl ⇌ CC(Cl)Oc1nccnn1 + Cl                                                  -1.322   -1.289
CCOc1nccnn1 + ClCl ⇌ ClCCOc1nccnn1 + Cl                                                    -1.145   -1.122
CCOc1nccnn1 + C ⇌ CC + COc1nccnn1                                                          0.254    0.224
C#CC(=O)CC=C + CO ⇌ C#CC(O)(CC=C)OC                                                        -0.443   0.143
C#CC(=O)CC=C + BrBr ⇌ C#CC(=O)CC(Br)CBr                                                    -1.251   -0.729
C#CC(=O)CC=C + C=CC=C ⇌ C#CC(=O)CC1CC=CCC1                                                 -1.768   -1.109
C#CC(=O)CC=C + O ⇌ C#CC(=O)CC(C)O                                                          -0.660   -0.144
CC(N=[N+]=[N-])c1ccc(Cl)cc1 + C ⇌ CC + [N-]=[N+]=NCc1ccc(Cl)cc1                            0.265    0.217
CC(N=[N+]=[N-])c1ccc(Cl)cc1 + O[N+](=O)[O-] ⇌ CC(N=[N+]=[N-])c1ccc(Cl)cc1[N+](=O)[O-] + O  -1.125   -1.044
CC(N=[N+]=[N-])c1ccc(Cl)cc1 + ClCl ⇌ [N-]=[N+]=NC(CCl)c1ccc(Cl)cc1 + Cl                    -1.166   -1.141
CC(N=[N+]=[N-])c1ccc(Cl)cc1 + C ⇌ CCN=[N+]=[N-] + Cc1ccc(Cl)cc1                            0.202    0.060
C=COC(C=CCC(C)=O)N(C)C + [H][H] ⇌ C=COC(CCCC(C)=O)N(C)C                                    -1.239   -0.928
C=COC(C=CCC(C)=O)N(C)C + C=CC=C ⇌ C=COC(C1CC=CCC1CC(C)=O)N(C)C                             -1.665   -1.064
C=COC(C=CCC(C)=O)N(C)C + CO ⇌ C=COC(C=CCC(C)(O)OC)N(C)C                                    -0.398   0.137
C=COC(C=CCC(C)=O)N(C)C + O ⇌ CC(=O)CC=CC(OCCO)N(C)C                                        -0.276   0.145
C#CC1C=CCCC1C(F)(F)F + C ⇌ C#CC1C=CCCC1C + FC(F)F                                          0.292    0.211
C#CC1C=CCCC1C(F)(F)F + Cl ⇌ C#CC1CC(Cl)CCC1C(F)(F)F                                        -0.731   -0.245
C#CC1C=CCCC1C(F)(F)F + BrBr ⇌ C#CC1C(Br)C(Br)CCC1C(F)(F)F                                  -1.148   -0.621
C#CC1C=CCCC1C(F)(F)F + ClCl ⇌ C#CC1C=CC(Cl)CC1C(F)(F)F + Cl                                -1.305   -1.277
COc1ccc(CC(O)CF)cc1 ⇌ COc1ccc(C=CCF)cc1 + O                                                0.414    -0.093
COc1ccc(CC(O)CF)cc1 + ClCl ⇌ COc1ccc(CC(O)CF)cc1Cl + Cl                                    -1.199   -1.166
COc1ccc(CC(O)CF)cc1 + ClCl ⇌ COc1ccc(CC(O)C(F)Cl)cc1 + Cl                                  -1.348   -1.296
COc1ccc(CC(O)CF)cc1 + O[N+](=O)[O-] ⇌ COc1ccc(CC(O)CF)c([N+](=O)[O-])c1 + O                -1.245   -1.145
Cc1ccc(CS)cc1 + ClCl ⇌ Cc1ccc(CS)c(Cl)c1 + Cl                                              -1.312   -1.274
Cc1ccc(CS)cc1 + C ⇌ CS + Cc1ccc(C)cc1                                                      0.139    0.053
Cc1ccc(CS)cc1 + O[N+](=O)[O-] ⇌ Cc1ccc(CS)c([N+](=O)[O-])c1 + O                            -1.257   -1.168
Cc1ccc(CS)cc1 + O[N+](=O)[O-] ⇌ Cc1ccc(CS)cc1[N+](=O)[O-] + O                              -1.238   -1.138
CN(c1ccccc1)c1ccc2ccccc2n1 + O[N+](=O)[O-] ⇌ CN(c1ccc([N+](=O)[O-])cc1)c1ccc2ccccc2n1 + O  -1.329   -1.252
CN(c1ccccc1)c1ccc2ccccc2n1 + ClCl ⇌ CN(c1ccccc1)c1nc2ccccc2cc1Cl + Cl                      -1.117   -1.077
CN(c1ccccc1)c1ccc2ccccc2n1 + ClCl ⇌ ClCN(c1ccccc1)c1ccc2ccccc2n1 + Cl                      -1.367   -1.332
CN(c1ccccc1)c1ccc2ccccc2n1 + O[N+](=O)[O-] ⇌ CN(c1ccccc1)c1cc([N+](=O)[O-])c2ccccc2n1 + O  -1.133   -1.072
N#CC1=CC1 + Cl ⇌ N#CC1CC1Cl                                                                -1.640   -1.159
N#CC1=CC1 + C ⇌ C#N + CC1=CC1                                                              0.235    0.209
N#CC1=CC1 + ClCl ⇌ N#CC1=CC1Cl + Cl                                                        -1.321   -1.305
N#CC1=CC1 + Br ⇌ N#CC1(Br)CC1                                                              -1.615   -1.128